Computed reaction energies (gas phase, 298.15 K, ±0.8 kcal/mol)

reaction: type; reaction enthalpy (kcal/mol); Gibbs energy of reaction (kcal/mol)
CC(C)(C)c1nc(C(N)=O)co1 + nitric acid (O[N+](=O)[O-]) -> CC(C)(C)c1nc(C(N)=O)c([N+](=O)[O-])o1 + water (O): nitration of the aromatic ring with nitric acid; -16.5; -14.7
CC(C)(C)c1nc(C(N)=O)co1 + chlorine (ClCl) -> CC(C)(CCl)c1nc(C(N)=O)co1 + hydrogen chloride (Cl): chlorination of a saturated carbon; -27.7; -27.0